Reaction enthalpies from bond strengths, calculated (gas phase, 298.15 K, bond dissociation enthalpies in kJ/mol, ±2 kJ/mol)

O=CCC(=O)c1ccco1 + methane (C) -> 2-methylfuran (Cc1ccco1) + O=CCC=O
Broken: C-C in O=CCC(=O)c1ccco1 448, C-H in methane (C) 438
Formed: C-C in 2-methylfuran (Cc1ccco1) 472, C-H in O=CCC=O 373
ΔH = 886 - 845 = 41 kJ/mol

C#CCC(=O)C(=CC=C)c1ccc(C#N)cc1 + methane (C) -> C=CC=C(C(C)=O)c1ccc(C#N)cc1 + propyne (C#CC)
Broken: C-C in C#CCC(=O)C(=CC=C)c1ccc(C#N)cc1 294, C-H in methane (C) 438
Formed: C-C in C=CC=C(C(C)=O)c1ccc(C#N)cc1 347, C-H in propyne (C#CC) 383
ΔH = 732 - 730 = 2 kJ/mol

C#CCC(C=O)=CC=C + hydrogen peroxide (OO) -> hydroxymethylacetylene (C#CCO) + C=CC=C(O)C=O
Broken: C-C in C#CCC(C=O)=CC=C 385, O-O in hydrogen peroxide (OO) 210
Formed: C-O in hydroxymethylacetylene (C#CCO) 337, C-O in C=CC=C(O)C=O 489
ΔH = 595 - 826 = -231 kJ/mol